Bond dissociation enthalpies (calculated, isolated molecules, 298.15 K, from a machine-learned potential, ±2 kJ/mol)

**O=C(O)c1cnc(Cl)nc1**

bond,radicals formed,bond dissociation enthalpy (kJ/mol)
O-H,[O]C(=O)c1cnc(Cl)nc1 + [H] (hydrogen atom),467
C-O,O=[C]c1cnc(Cl)nc1 + [OH] (hydroxyl radical),462
C-H,O=C(O)c1[c]nc(Cl)nc1 + [H] (hydrogen atom),455
C-C,O=[C]O + Clc1nc[c]cn1,450
C-Cl,O=C(O)c1cn[c]nc1 + [Cl] (chlorine atom),392

**CSc1cccc(C=CCCO)c1**

bond,radicals formed,bond dissociation enthalpy (kJ/mol)
C-C,CSc1c[c]ccc1 + [CH]=CCCO,489
C-H,CSc1cc[c]c(C=CCCO)c1 + [H] (hydrogen atom),472
C-H,CSc1[c]ccc(C=CCCO)c1 + [H] (hydrogen atom),471
C-H,CSc1[c]c(C=CCCO)ccc1 + [H] (hydrogen atom),471
C-H,CSc1c[c]cc(C=CCCO)c1 + [H] (hydrogen atom),470
C-H,CSc1cccc(C=[C]CCO)c1 + [H] (hydrogen atom),452
O-H,CSc1cccc(C=CCC[O])c1 + [H] (hydrogen atom),449
C-H,CSc1cccc([C]=CCCO)c1 + [H] (hydrogen atom),438
C-C,[CH]=Cc1cccc(SC)c1 + [CH2]CO,427
C-O,[CH2]CC=Cc1cccc(SC)c1 + [OH] (hydroxyl radical),399
C-H,CSc1cccc(C=CC[CH]O)c1 + [H] (hydrogen atom),397
C-H,[CH2]Sc1cccc(C=CCCO)c1 + [H] (hydrogen atom),393
C-S,C[S] + OCCC=Cc1c[c]ccc1,361
C-H,CSc1cccc(C=C[CH]CO)c1 + [H] (hydrogen atom),349
C-C,[CH2]C=Cc1cccc(SC)c1 + [CH2]O,287
C-S,[CH3] (methyl radical) + OCCC=Cc1cccc([S])c1,283

**O=Cc1nc(S)cc(-c2ccccc2)n1**

bond,radicals formed,bond dissociation enthalpy (kJ/mol)
C-C,O=Cc1n[c]cc(S)n1 + [c]1ccccc1 (phenyl radical),485
C-H,O=Cc1nc(S)[c]c(-c2ccccc2)n1 + [H] (hydrogen atom),475
C-H,O=Cc1nc(S)cc(-c2cc[c]cc2)n1 + [H] (hydrogen atom),473
C-H,O=Cc1nc(S)cc(-c2c[c]ccc2)n1 + [H] (hydrogen atom),473
C-H,O=Cc1nc(S)cc(-c2[c]cccc2)n1 + [H] (hydrogen atom),467
C-H,O=[C]c1nc(S)cc(-c2ccccc2)n1 + [H] (hydrogen atom),383
C-C,[CH]=O (formyl radical) + Sc1cc(-c2ccccc2)n[c]n1,382
S-H,O=Cc1nc([S])cc(-c2ccccc2)n1 + [H] (hydrogen atom),374
C-S,O=Cc1n[c]cc(-c2ccccc2)n1 + [SH] (sulfanyl radical),360

**CC(=O)NCC(=O)N(C)COC(C)=O**

bond,radicals formed,bond dissociation enthalpy (kJ/mol)
N-H,CC(=O)[N]CC(=O)N(C)COC(C)=O + [H] (hydrogen atom),458
C-O,CC(=O)NCC(=O)N(C)C[O] + C[C]=O (acetyl radical),414
C-H,[CH2]C(=O)OCN(C)C(=O)CNC(C)=O + [H] (hydrogen atom),412
C-H,[CH2]C(=O)NCC(=O)N(C)COC(C)=O + [H] (hydrogen atom),412
C-N,C[C]=O (acetyl radical) + CC(=O)OCN(C)C(=O)C[NH],409
C-H,CC(=O)NCC(=O)N(C)[CH]OC(C)=O + [H] (hydrogen atom),407
C-C,CC(=O)NCC(=O)N(C)CO[C]=O + [CH3] (methyl radical),396
C-N,CC(=O)NC[C]=O + C[N]COC(C)=O,396
C-N,CC([NH])=O + [CH2]C(=O)N(C)COC(C)=O,395
C-H,[CH2]N(COC(C)=O)C(=O)CNC(C)=O + [H] (hydrogen atom),394
C-N,C[N]C(=O)CNC(C)=O + [CH2]OC(C)=O,387
C-N,CC(=O)NCC(=O)[N]COC(C)=O + [CH3] (methyl radical),379
C-C,[CH3] (methyl radical) + CC(=O)OCN(C)C(=O)CN[C]=O,373
C-H,CC(=O)N[CH]C(=O)N(C)COC(C)=O + [H] (hydrogen atom),352
C-O,[CH2]N(C)C(=O)CNC(C)=O + CC([O])=O,348
C-C,[CH2]NC(C)=O + CC(=O)OCN(C)[C]=O,342

**C#CCC(=O)N(C)CN**

bond,radicals formed,bond dissociation enthalpy (kJ/mol)
C-H,[C]#CCC(=O)N(C)CN + [H] (hydrogen atom),559
C-C,[C]#C + [CH2]C(=O)N(C)CN,507
N-H,C#CCC(=O)N(C)C[NH] + [H] (hydrogen atom),427
C-H,C#CCC(=O)N(C)[CH]N + [H] (hydrogen atom),390
C-H,C#CCC(=O)N([CH2])CN + [H] (hydrogen atom),387
C-N,C#CC[C]=O + C[N]CN,386
C-N,C#CCC(=O)[N]CN + [CH3] (methyl radical),377
C-H,C#C[CH]C(=O)N(C)CN + [H] (hydrogen atom),370
C-N,C#CCC(=O)[N]C + [CH2]N,362
C-N,C#CCC(=O)N([CH2])C + [NH2] (amino radical),347
C-C,C#C[CH2] + CN([C]=O)CN,309

**CC(=O)c1cnc(Cc2ccccc2)nc1**

bond,radicals formed,bond dissociation enthalpy (kJ/mol)
C-H,CC(=O)c1cnc(Cc2[c]cccc2)nc1 + [H] (hydrogen atom),473
C-H,CC(=O)c1cnc(Cc2cc[c]cc2)nc1 + [H] (hydrogen atom),472
C-H,CC(=O)c1cnc(Cc2c[c]ccc2)nc1 + [H] (hydrogen atom),471
C-H,CC(=O)c1[c]nc(Cc2ccccc2)nc1 + [H] (hydrogen atom),440
C-C,C[C]=O (acetyl radical) + [c]1cnc(Cc2ccccc2)nc1,413
C-H,[CH2]C(=O)c1cnc(Cc2ccccc2)nc1 + [H] (hydrogen atom),404
C-C,[CH2]c1ncc(C(C)=O)cn1 + [c]1ccccc1 (phenyl radical),388
C-C,CC(=O)c1cn[c]nc1 + [CH2]c1ccccc1 (benzyl radical),380
C-C,[CH3] (methyl radical) + O=[C]c1cnc(Cc2ccccc2)nc1,359
C-H,CC(=O)c1cnc([CH]c2ccccc2)nc1 + [H] (hydrogen atom),342

**FC1CN1Oc1ccccc1**

bond,radicals formed,bond dissociation enthalpy (kJ/mol)
C-F,[F] (fluorine atom) + [CH]1CN1Oc1ccccc1,497
C-H,FC1CN1Oc1[c]cccc1 + [H] (hydrogen atom),479
C-H,FC1CN1Oc1cc[c]cc1 + [H] (hydrogen atom),476
C-H,FC1CN1Oc1c[c]ccc1 + [H] (hydrogen atom),472
C-H,F[C]1CN1Oc1ccccc1 + [H] (hydrogen atom),455
C-H,FC1[CH]N1Oc1ccccc1 + [H] (hydrogen atom),440
C-O,[O]N1CC1F + [c]1ccccc1 (phenyl radical),354
N-O,FC1C[N]1 + [O]c1ccccc1 (phenoxy radical),146

**CC(=O)C(CO)CO**

bond,radicals formed,bond dissociation enthalpy (kJ/mol)
O-H,CC(=O)C(C[O])CO + [H] (hydrogen atom),451
C-H,[CH2]C(=O)C(CO)CO + [H] (hydrogen atom),411
C-O,[CH2]C(CO)C(C)=O + [OH] (hydroxyl radical),404
C-H,CC(=O)[C](CO)CO + [H] (hydrogen atom),397
C-H,CC(=O)C([CH]O)CO + [H] (hydrogen atom),392
C-C,[CH3] (methyl radical) + O=[C]C(CO)CO,364
C-C,C[C]=O (acetyl radical) + OC[CH]CO,364
C-C,CC(=O)[CH]CO + [CH2]O,343